Isomers of C17H24N4O3 (calculated, isolated molecules, 298.15 K, machine-learned potential, ±1.4 kJ/mol):

isomer: enthalpy above the lowest of these (kJ/mol)
C[C@@H](CCC(=O)[C@H]1CCCNCC1)C(=O)c1ncncc1C(N)=O: 0
C[C@@H](CCC(=O)[C@@H]1CCCNCC1)C(=O)c1ncncc1C(N)=O: 5